Calculated isomers (gas phase, 298.15 K):

C12H18O2Si (±0.2 kcal/mol)

isomer: ΔH relative to the lowest isomer listed (kcal/mol)
C[Si](C)(C)C/C(O)=C/Oc1ccccc1: 0.0
C[Si](C)(C)C/C(O)=C\Oc1ccccc1: 3.3

C3H4FNO3 (±0.18 kcal/mol)

O=[N+]([O-])[C@@H]1O[C@H]1CF: 0.0
O=[N+]([O-])[C@@H]1O[C@@H]1CF: 1.7

C5H7F3 (±0.4 kcal/mol)

FC[C@@H]1C[C@H]1C(F)F: 16.4
FC(F)(F)C1CCC1: 0.0
FC(F)[C@@H]1CC[C@H]1F: 11.0